## Isomers (computed, isolated molecules, 298.15 K)

### C8H12O2S (±0.9 kJ/mol)

| isomer | enthalpy above the lowest of these (kJ/mol) |
| --- | --- |
| CS[C@H]1C[C@H](C2CC2)C(=O)O1 | 0.0 |
| CS[C@H]1C[C@@H](C2CC2)C(=O)O1 | 3.6 |

### C16H14N2O2S (±1.3 kJ/mol)

| isomer | enthalpy above the lowest of these (kJ/mol) |
| --- | --- |
| O=C(c1ccccc1)[C@H]1CO[C@@]2(Sc3ccncn3)C[C@@H]12 | 0.0 |
| O=C(c1ccccc1)[C@H]1CO[C@]2(Sc3ccncn3)C[C@H]12 | 2.3 |

### C5H12N2O5S2 (±3 kJ/mol)

| isomer | enthalpy above the lowest of these (kJ/mol) |
| --- | --- |
| CC(=O)NCNS(=O)(=O)CS(C)(=O)=O | 0.0 |
| CS(=O)(=O)CNC(=O)[C@H](N)S(C)(=O)=O | 6.3 |
| CC(=O)NCS(=O)(=O)NCS(C)(=O)=O | 6.5 |

### C8H12O3 (±0.9 kJ/mol)

| isomer | enthalpy above the lowest of these (kJ/mol) |
| --- | --- |
| CC(=O)O[C@H]1CC[C@@H]1C(C)=O | 0.0 |
| CC(=O)O[C@H]1CC[C@H]1C(C)=O | 4.6 |

### C3H6BFO2 (±0.7 kJ/mol)

| isomer | enthalpy above the lowest of these (kJ/mol) |
| --- | --- |
| OB(O)[C@H]1C[C@H]1F | 0.0 |
| OB(O)[C@H]1C[C@@H]1F | 3.9 |

### C18H22N4O2 (±1.4 kJ/mol)

| isomer | enthalpy above the lowest of these (kJ/mol) |
| --- | --- |
| O=C(O[C@]12CCCC[C@H]1CCCCN2)c1nccc2cncnc12 | 0.0 |
| O=C(O[C@]12CCCC[C@@H]1CCCCN2)c1nccc2cncnc12 | 3.6 |

### C3H5BrO2S (±1.4 kJ/mol)

| isomer | enthalpy above the lowest of these (kJ/mol) |
| --- | --- |
| O=C(O)[C@H](Br)CS | 0.0 |
| O=C(CBr)SCO | 64.5 |
| CS(=O)(=O)/C=C/Br | 153.4 |

### C9H16ClNO (±0.9 kJ/mol)

| isomer | enthalpy above the lowest of these (kJ/mol) |
| --- | --- |
| N[C@]12CCCC[C@@H]1OCC[C@@H]2Cl | 0.0 |
| N[C@]12CCCC[C@H]1OCC[C@H]2Cl | 5.8 |
| N[C@]12CCCC[C@@H]1OCC[C@H]2Cl | 6.5 |
| N[C@]12CCCC[C@H]1OCC[C@@H]2Cl | 8.4 |